Isomers (computed, gas phase, 298.15 K, from a machine-learned potential, ±0.2 kcal/mol)

C14H14FN

| isomer | relative enthalpy (kcal/mol) |
| --- | --- |
| N#Cc1ccc([C@H]2C=CCC[C@@H]2CF)cc1 | 0.0 |
| N#Cc1ccc([C@H]2C=CCC[C@H]2CF)cc1 | 0.6 |

C9H11NO

| isomer | relative enthalpy (kcal/mol) |
| --- | --- |
| CO/C=N/Cc1ccccc1 | 0.0 |
| CO/C=N\Cc1ccccc1 | 3.8 |

C7H13NO

| isomer | relative enthalpy (kcal/mol) |
| --- | --- |
| C/C=C/[C@H](C=O)N(C)C | 0.0 |
| C/C=C\[C@H](C=O)N(C)C | 1.0 |